A relaxed molecule: calculated positions (Å); atoms in the order of the SMILES, hydrogens last

C1: at (-1.691, -0.292, -1.743)
C2: at (-0.604, 0.405, -2.076)
C3: at (-0.051, 1.568, -1.317)
C4: at (-0.923, 2.101, -0.203)
F5: at (-2.141, 2.541, -0.708)
S6: at (1.594, 1.151, -0.628)
C7: at (1.221, -0.270, 0.330)
C8: at (1.347, -0.213, 1.664)
O9: at (1.205, -1.224, 2.539)
C10: at (0.864, -2.483, 1.983)
H11: at (-2.307, -0.030, -0.895)
H12: at (-2.005, -1.136, -2.341)
H13: at (-0.029, 0.113, -2.947)
H14: at (0.177, 2.381, -2.010)
H15: at (-1.125, 1.329, 0.539)
H16: at (-0.437, 2.947, 0.278)
H17: at (0.969, -1.180, -0.194)
H18: at (1.602, 0.711, 2.166)
H19: at (0.780, -3.170, 2.816)
H20: at (-0.087, -2.425, 1.452)
H21: at (1.642, -2.823, 1.297)

Bonds of each atom but hydrogen, with their lengths:
C1: C2 1.334, H11 1.080, H12 1.081
C2: C1 1.334, C3 1.495, H13 1.084
C3: C2 1.495, C4 1.512, S6 1.832, H14 1.092
C4: C3 1.512, F5 1.390, H15 1.090, H16 1.088
F5: C4 1.390
S6: C3 1.832, C7 1.754
C7: S6 1.754, C8 1.341, H17 1.080
C8: C7 1.341, O9 1.345, H18 1.082
O9: C8 1.345, C10 1.418
C10: O9 1.418, H19 1.083, H20 1.091, H21 1.092

Double bonds: C1=C2, C7=C8

C3 [C@@H]: H14, C4, S6 clockwise seen from C2
C7=C8 E: S6 and O9 on opposite sides

SMILES: C=C[C@@H](CF)S/C=C/OC